Computed reaction thermochemistry (isolated molecules, 298.15 K, from a machine-learned potential, ±0.02 eV)

reaction	type	heat of reaction (eV)	ΔG (eV)
C=CC=NC(=O)CBr + C ⇌ C=CC + C=NC(=O)CBr	exchange of groups with methane	0.506	0.403
C=CCC(=O)N=C + BrBr ⇌ C=NC(=O)CC(Br)CBr	addition of bromine to the C=C bond	-1.297	-0.788